Bond strengths (calculated, gas phase, 298.15 K, some bonds left out, from a machine-learned potential, ±2 kJ/mol)

Cc1cnc2c(CN)nncc2c1

{"bond": "C-H", "radicals_formed": "Cc1cnc2c([CH]N)nncc2c1 + [H]", "bond_dissociation_enthalpy_kj_per_mol": 308}
{"bond": "C-N", "radicals_formed": "[CH2]c1nncc2cc(C)cnc12 + [NH2]", "bond_dissociation_enthalpy_kj_per_mol": 312}
{"bond": "C-H", "radicals_formed": "[CH2]c1cnc2c(CN)nncc2c1 + [H]", "bond_dissociation_enthalpy_kj_per_mol": 379}
{"bond": "C-C", "radicals_formed": "Cc1cnc2[c]nncc2c1 + [CH2]N", "bond_dissociation_enthalpy_kj_per_mol": 394}
{"bond": "N-H", "radicals_formed": "Cc1cnc2c(C[NH])nncc2c1 + [H]", "bond_dissociation_enthalpy_kj_per_mol": 418}
{"bond": "C-C", "radicals_formed": "[CH3] + NCc1nncc2c[c]cnc12", "bond_dissociation_enthalpy_kj_per_mol": 439}
{"bond": "C-H", "radicals_formed": "Cc1[c]nc2c(CN)nncc2c1 + [H]", "bond_dissociation_enthalpy_kj_per_mol": 445}
{"bond": "C-H", "radicals_formed": "Cc1cnc2c(CN)nn[c]c2c1 + [H]", "bond_dissociation_enthalpy_kj_per_mol": 447}
{"bond": "C-H", "radicals_formed": "Cc1[c]c2cnnc(CN)c2nc1 + [H]", "bond_dissociation_enthalpy_kj_per_mol": 472}

Cc1cncc(CC(=O)c2cccc3c2CCSCC3)n1

{"bond": "C-C", "radicals_formed": "[CH2]c1cncc(C)n1 + O=[C]c1cccc2c1CCSCC2", "bond_dissociation_enthalpy_kj_per_mol": 294}
{"bond": "C-H", "radicals_formed": "Cc1cncc([CH]C(=O)c2cccc3c2CCSCC3)n1 + [H]", "bond_dissociation_enthalpy_kj_per_mol": 357}
{"bond": "C-H", "radicals_formed": "Cc1cncc(CC(=O)c2cccc3c2CCSC[CH]3)n1 + [H]", "bond_dissociation_enthalpy_kj_per_mol": 375}
{"bond": "C-H", "radicals_formed": "Cc1cncc(CC(=O)c2cccc3c2[CH]CSCC3)n1 + [H]", "bond_dissociation_enthalpy_kj_per_mol": 379}
{"bond": "C-H", "radicals_formed": "[CH2]c1cncc(CC(=O)c2cccc3c2CCSCC3)n1 + [H]", "bond_dissociation_enthalpy_kj_per_mol": 380}
{"bond": "C-H", "radicals_formed": "Cc1cncc(CC(=O)c2cccc3c2CCS[CH]C3)n1 + [H]", "bond_dissociation_enthalpy_kj_per_mol": 391}
{"bond": "C-H", "radicals_formed": "Cc1cncc(CC(=O)c2cccc3c2C[CH]SCC3)n1 + [H]", "bond_dissociation_enthalpy_kj_per_mol": 393}
{"bond": "C-C", "radicals_formed": "[CH3] + O=C(Cc1cnc[c]n1)c1cccc2c1CCSCC2", "bond_dissociation_enthalpy_kj_per_mol": 421}
{"bond": "C-H", "radicals_formed": "Cc1[c]ncc(CC(=O)c2cccc3c2CCSCC3)n1 + [H]", "bond_dissociation_enthalpy_kj_per_mol": 447}
{"bond": "C-H", "radicals_formed": "Cc1cn[c]c(CC(=O)c2cccc3c2CCSCC3)n1 + [H]", "bond_dissociation_enthalpy_kj_per_mol": 452}
{"bond": "C-H", "radicals_formed": "Cc1cncc(CC(=O)c2[c]ccc3c2CCSCC3)n1 + [H]", "bond_dissociation_enthalpy_kj_per_mol": 469}
{"bond": "C-H", "radicals_formed": "Cc1cncc(CC(=O)c2cc[c]c3c2CCSCC3)n1 + [H]", "bond_dissociation_enthalpy_kj_per_mol": 469}
{"bond": "C-H", "radicals_formed": "Cc1cncc(CC(=O)c2c[c]cc3c2CCSCC3)n1 + [H]", "bond_dissociation_enthalpy_kj_per_mol": 472}

Cc1cncc2cc(C(O)C(O)S(N)(=O)=O)cc(NC(F)F)c12

{"bond": "C-C", "radicals_formed": "Cc1cncc2cc([CH]O)cc(NC(F)F)c12 + NS(=O)(=O)[CH]O", "bond_dissociation_enthalpy_kj_per_mol": 302}
{"bond": "C-S", "radicals_formed": "Cc1cncc2cc(C(O)[CH]O)cc(NC(F)F)c12 + N[S](=O)=O", "bond_dissociation_enthalpy_kj_per_mol": 303}
{"bond": "N-S", "radicals_formed": "Cc1cncc2cc(C(O)C(O)[S](=O)=O)cc(NC(F)F)c12 + [NH2]", "bond_dissociation_enthalpy_kj_per_mol": 319}
{"bond": "C-N", "radicals_formed": "Cc1cncc2cc(C(O)C(O)S(N)(=O)=O)cc([NH])c12 + F[CH]F", "bond_dissociation_enthalpy_kj_per_mol": 336}
{"bond": "C-H", "radicals_formed": "Cc1cncc2cc([C](O)C(O)S(N)(=O)=O)cc(NC(F)F)c12 + [H]", "bond_dissociation_enthalpy_kj_per_mol": 353}
{"bond": "C-O", "radicals_formed": "Cc1cncc2cc([CH]C(O)S(N)(=O)=O)cc(NC(F)F)c12 + [OH]", "bond_dissociation_enthalpy_kj_per_mol": 359}
{"bond": "N-H", "radicals_formed": "Cc1cncc2cc(C(O)C(O)S(N)(=O)=O)cc([N]C(F)F)c12 + [H]", "bond_dissociation_enthalpy_kj_per_mol": 361}
{"bond": "C-H", "radicals_formed": "[CH2]c1cncc2cc(C(O)C(O)S(N)(=O)=O)cc(NC(F)F)c12 + [H]", "bond_dissociation_enthalpy_kj_per_mol": 371}
{"bond": "C-H", "radicals_formed": "Cc1cncc2cc(C(O)[C](O)S(N)(=O)=O)cc(NC(F)F)c12 + [H]", "bond_dissociation_enthalpy_kj_per_mol": 402}
{"bond": "C-O", "radicals_formed": "Cc1cncc2cc(C(O)[CH]S(N)(=O)=O)cc(NC(F)F)c12 + [OH]", "bond_dissociation_enthalpy_kj_per_mol": 406}
{"bond": "C-C", "radicals_formed": "[CH3] + NS(=O)(=O)C(O)C(O)c1cc(NC(F)F)c2[c]cncc2c1", "bond_dissociation_enthalpy_kj_per_mol": 414}
{"bond": "C-N", "radicals_formed": "Cc1cncc2cc(C(O)C(O)S(N)(=O)=O)c[c]c12 + [NH]C(F)F", "bond_dissociation_enthalpy_kj_per_mol": 419}
{"bond": "C-C", "radicals_formed": "Cc1cncc2c[c]cc(NC(F)F)c12 + NS(=O)(=O)C(O)[CH]O", "bond_dissociation_enthalpy_kj_per_mol": 420}
{"bond": "C-H", "radicals_formed": "Cc1cncc2cc(C(O)C(O)S(N)(=O)=O)cc(N[C](F)F)c12 + [H]", "bond_dissociation_enthalpy_kj_per_mol": 421}
{"bond": "C-H", "radicals_formed": "Cc1cn[c]c2cc(C(O)C(O)S(N)(=O)=O)cc(NC(F)F)c12 + [H]", "bond_dissociation_enthalpy_kj_per_mol": 447}
{"bond": "N-H", "radicals_formed": "Cc1cncc2cc(C(O)C(O)S([NH])(=O)=O)cc(NC(F)F)c12 + [H]", "bond_dissociation_enthalpy_kj_per_mol": 453}
{"bond": "C-H", "radicals_formed": "Cc1[c]ncc2cc(C(O)C(O)S(N)(=O)=O)cc(NC(F)F)c12 + [H]", "bond_dissociation_enthalpy_kj_per_mol": 454}
{"bond": "O-H", "radicals_formed": "Cc1cncc2cc(C([O])C(O)S(N)(=O)=O)cc(NC(F)F)c12 + [H]", "bond_dissociation_enthalpy_kj_per_mol": 456}
{"bond": "O-H", "radicals_formed": "Cc1cncc2cc(C(O)C([O])S(N)(=O)=O)cc(NC(F)F)c12 + [H]", "bond_dissociation_enthalpy_kj_per_mol": 460}
{"bond": "C-H", "radicals_formed": "Cc1cncc2cc(C(O)C(O)S(N)(=O)=O)[c]c(NC(F)F)c12 + [H]", "bond_dissociation_enthalpy_kj_per_mol": 470}
{"bond": "C-H", "radicals_formed": "Cc1cncc2[c]c(C(O)C(O)S(N)(=O)=O)cc(NC(F)F)c12 + [H]", "bond_dissociation_enthalpy_kj_per_mol": 479}
{"bond": "C-F", "radicals_formed": "Cc1cncc2cc(C(O)C(O)S(N)(=O)=O)cc(N[CH]F)c12 + [F]", "bond_dissociation_enthalpy_kj_per_mol": 502}

Cc1cnccc1C=Nc1cnc(CCO)c(F)c1

{"bond": "C-C", "radicals_formed": "[CH2]c1ncc(N=Cc2ccncc2C)cc1F + [CH2]O", "bond_dissociation_enthalpy_kj_per_mol": 322}
{"bond": "C-H", "radicals_formed": "Cc1cnccc1C=Nc1cnc([CH]CO)c(F)c1 + [H]", "bond_dissociation_enthalpy_kj_per_mol": 371}
{"bond": "C-H", "radicals_formed": "[CH2]c1cnccc1C=Nc1cnc(CCO)c(F)c1 + [H]", "bond_dissociation_enthalpy_kj_per_mol": 376}
{"bond": "C-N", "radicals_formed": "Cc1cnccc1C=[N] + OCCc1nc[c]cc1F", "bond_dissociation_enthalpy_kj_per_mol": 386}
{"bond": "C-H", "radicals_formed": "Cc1cnccc1C=Nc1cnc(C[CH]O)c(F)c1 + [H]", "bond_dissociation_enthalpy_kj_per_mol": 395}
{"bond": "C-O", "radicals_formed": "[CH2]Cc1ncc(N=Cc2ccncc2C)cc1F + [OH]", "bond_dissociation_enthalpy_kj_per_mol": 406}
{"bond": "C-H", "radicals_formed": "Cc1cnccc1[C]=Nc1cnc(CCO)c(F)c1 + [H]", "bond_dissociation_enthalpy_kj_per_mol": 408}
{"bond": "C-C", "radicals_formed": "[CH3] + OCCc1ncc(N=Cc2[c]cncc2)cc1F", "bond_dissociation_enthalpy_kj_per_mol": 434}
{"bond": "C-C", "radicals_formed": "Cc1cnccc1C=Nc1cn[c]c(F)c1 + [CH2]CO", "bond_dissociation_enthalpy_kj_per_mol": 435}
{"bond": "C-C", "radicals_formed": "Cc1[c]ccnc1 + [CH]=Nc1cnc(CCO)c(F)c1", "bond_dissociation_enthalpy_kj_per_mol": 440}
{"bond": "C-H", "radicals_formed": "Cc1[c]nccc1C=Nc1cnc(CCO)c(F)c1 + [H]", "bond_dissociation_enthalpy_kj_per_mol": 449}
{"bond": "O-H", "radicals_formed": "Cc1cnccc1C=Nc1cnc(CC[O])c(F)c1 + [H]", "bond_dissociation_enthalpy_kj_per_mol": 450}
{"bond": "C-H", "radicals_formed": "Cc1cnccc1C=Nc1[c]nc(CCO)c(F)c1 + [H]", "bond_dissociation_enthalpy_kj_per_mol": 450}
{"bond": "C-H", "radicals_formed": "Cc1cn[c]cc1C=Nc1cnc(CCO)c(F)c1 + [H]", "bond_dissociation_enthalpy_kj_per_mol": 452}
{"bond": "C-H", "radicals_formed": "Cc1cnc[c]c1C=Nc1cnc(CCO)c(F)c1 + [H]", "bond_dissociation_enthalpy_kj_per_mol": 475}
{"bond": "C-H", "radicals_formed": "Cc1cnccc1C=Nc1[c]c(F)c(CCO)nc1 + [H]", "bond_dissociation_enthalpy_kj_per_mol": 488}
{"bond": "C-F", "radicals_formed": "Cc1cnccc1C=Nc1c[c]c(CCO)nc1 + [F]", "bond_dissociation_enthalpy_kj_per_mol": 524}

Cc1cnccc1N(N)CCO

{"bond": "N-N", "radicals_formed": "Cc1cnccc1[N]CCO + [NH2]", "bond_dissociation_enthalpy_kj_per_mol": 220}
{"bond": "C-N", "radicals_formed": "Cc1cnccc1[N]N + [CH2]CO", "bond_dissociation_enthalpy_kj_per_mol": 250}
{"bond": "C-N", "radicals_formed": "Cc1[c]ccnc1 + N[N]CCO", "bond_dissociation_enthalpy_kj_per_mol": 330}
{"bond": "N-H", "radicals_formed": "Cc1cnccc1N([NH])CCO + [H]", "bond_dissociation_enthalpy_kj_per_mol": 331}
{"bond": "C-C", "radicals_formed": "[CH2]N(N)c1ccncc1C + [CH2]O", "bond_dissociation_enthalpy_kj_per_mol": 334}
{"bond": "C-H", "radicals_formed": "[CH2]c1cnccc1N(N)CCO + [H]", "bond_dissociation_enthalpy_kj_per_mol": 377}
{"bond": "C-H", "radicals_formed": "Cc1cnccc1N(N)[CH]CO + [H]", "bond_dissociation_enthalpy_kj_per_mol": 380}
{"bond": "C-H", "radicals_formed": "Cc1cnccc1N(N)C[CH]O + [H]", "bond_dissociation_enthalpy_kj_per_mol": 391}
{"bond": "C-O", "radicals_formed": "[CH2]CN(N)c1ccncc1C + [OH]", "bond_dissociation_enthalpy_kj_per_mol": 398}
{"bond": "C-C", "radicals_formed": "[CH3] + NN(CCO)c1[c]cncc1", "bond_dissociation_enthalpy_kj_per_mol": 417}
{"bond": "O-H", "radicals_formed": "Cc1cnccc1N(N)CC[O] + [H]", "bond_dissociation_enthalpy_kj_per_mol": 429}
{"bond": "C-H", "radicals_formed": "Cc1[c]nccc1N(N)CCO + [H]", "bond_dissociation_enthalpy_kj_per_mol": 449}
{"bond": "C-H", "radicals_formed": "Cc1cn[c]cc1N(N)CCO + [H]", "bond_dissociation_enthalpy_kj_per_mol": 449}
{"bond": "C-H", "radicals_formed": "Cc1cnc[c]c1N(N)CCO + [H]", "bond_dissociation_enthalpy_kj_per_mol": 469}

Cc1cncnc1CN

{"bond": "C-H", "radicals_formed": "Cc1cncnc1[CH]N + [H]", "bond_dissociation_enthalpy_kj_per_mol": 313}
{"bond": "C-N", "radicals_formed": "[CH2]c1ncncc1C + [NH2]", "bond_dissociation_enthalpy_kj_per_mol": 316}
{"bond": "C-H", "radicals_formed": "[CH2]c1cncnc1CN + [H]", "bond_dissociation_enthalpy_kj_per_mol": 379}
{"bond": "C-C", "radicals_formed": "Cc1[c]ncnc1 + [CH2]N", "bond_dissociation_enthalpy_kj_per_mol": 384}
{"bond": "N-H", "radicals_formed": "Cc1cncnc1C[NH] + [H]", "bond_dissociation_enthalpy_kj_per_mol": 418}
{"bond": "C-C", "radicals_formed": "[CH3] + NCc1[c]cncn1", "bond_dissociation_enthalpy_kj_per_mol": 439}
{"bond": "C-H", "radicals_formed": "Cc1[c]ncnc1CN + [H]", "bond_dissociation_enthalpy_kj_per_mol": 447}
{"bond": "C-H", "radicals_formed": "Cc1cn[c]nc1CN + [H]", "bond_dissociation_enthalpy_kj_per_mol": 455}

Cc1cncnn1

{"bond": "C-H", "radicals_formed": "[CH2]c1cncnn1 + [H]", "bond_dissociation_enthalpy_kj_per_mol": 384}
{"bond": "C-C", "radicals_formed": "[CH3] + [c]1cncnn1", "bond_dissociation_enthalpy_kj_per_mol": 428}
{"bond": "C-H", "radicals_formed": "Cc1[c]ncnn1 + [H]", "bond_dissociation_enthalpy_kj_per_mol": 437}
{"bond": "C-H", "radicals_formed": "Cc1cn[c]nn1 + [H]", "bond_dissociation_enthalpy_kj_per_mol": 462}